## Calculated electron affinities of radicals (gas phase, 298.15 K, machine-learned potential, ±2 kJ/mol)

| radical | anion | electron affinity (kJ/mol) |
| --- | --- | --- |
| CCOC1=N[N]C(Cl)=C1 | CCOc1cc(Cl)[n-]n1 | 277.1 |
| CCOC1=CC(F)=N[N]1 | CCOc1cc(F)n[n-]1 | 266.2 |